Geometry, computed (gas phase, Å, at the energy minimum)

c1ccc(NCc2cnnnc2)cc1, C10H10N4:

24
C10H10N4
C -0.19 -2.24 2.66
C 0.78 -1.77 1.78
C 0.54 -0.66 0.98
C -0.69 -0.01 1.04
N -1.00 1.08 0.22
C 0.06 1.79 -0.46
C 0.48 1.12 -1.74
C 1.64 1.47 -2.41
N 2.01 0.90 -3.56
N 1.25 -0.04 -4.10
N 0.13 -0.44 -3.51
C -0.25 0.12 -2.36
C -1.67 -0.48 1.93
C -1.41 -1.58 2.73
H 0.01 -3.10 3.28
H 1.74 -2.27 1.72
H 1.31 -0.33 0.30
H -1.72 1.68 0.60
H -0.32 2.79 -0.71
H 0.94 1.93 0.17
H 2.32 2.22 -2.03
H -1.16 -0.26 -1.93
H -2.62 0.02 1.98
H -2.18 -1.93 3.41

Rotational constants (GHz): 1.661, 0.375, 0.352

CC[C@@]12[C@@H](CC[C@@H](Br)C[C@@H]1OC(F)(F)F)CC[C@H]2NC, C14H23BrF3NO:

43
C14H23BrF3NO
C 1.97 -2.23 0.78
C 1.90 -0.70 0.80
C 0.68 -0.07 0.09
C 0.62 -0.57 -1.39
C -0.32 -1.72 -1.77
C -1.80 -1.38 -1.92
C -2.54 -1.14 -0.62
Br -2.76 -2.85 0.34
C -1.94 -0.09 0.29
C -0.58 -0.43 0.89
O -0.45 0.26 2.17
C -0.74 -0.45 3.27
F -2.01 -0.88 3.29
F -0.56 0.33 4.32
F 0.03 -1.53 3.41
C 0.51 0.70 -2.23
C 1.42 1.65 -1.47
C 0.98 1.47 -0.02
N -0.18 2.33 0.24
C 0.20 3.74 0.34
H 2.06 -2.62 -0.23
H 1.11 -2.69 1.25
H 2.85 -2.56 1.33
H 1.93 -0.35 1.83
H 2.80 -0.31 0.31
H 1.63 -0.96 -1.59
H -0.21 -2.55 -1.07
H 0.02 -2.09 -2.74
H -2.30 -2.18 -2.46
H -1.92 -0.48 -2.52
H -3.57 -0.87 -0.84
H -1.88 0.84 -0.28
H -2.63 0.08 1.11
H -0.56 -1.50 1.10
H -0.50 1.10 -2.23
H 0.81 0.53 -3.27
H 2.46 1.33 -1.58
H 1.36 2.68 -1.80
H 1.79 1.72 0.67
H -0.56 2.07 1.14
H 1.07 3.91 0.99
H -0.64 4.30 0.74
H 0.43 4.15 -0.64

Rotational constants (GHz): 0.321, 0.253, 0.189